# Reaction enthalpies from bond strengths (calculated, gas phase, 298.15 K, bond dissociation enthalpies in kJ/mol, from a machine-learned potential, ±2 kJ/mol)

CC(=O)C=CCC#N + BrBr (bromine) → Br (hydrogen bromide) + N#CCC=CC(=O)CBr
Broken: H-C in CC(=O)C=CCC#N 400, Br-Br in BrBr (bromine) 192
Formed: H-Br in Br (hydrogen bromide) 365, C-Br in N#CCC=CC(=O)CBr 258
ΔH = 592 - 623 = -31 kJ/mol

O=C(CO)ON=CF + O (water) → O=C(CO)OO + N=CF
Broken: O-N in O=C(CO)ON=CF 234, O-H in O (water) 496
Formed: O-O in O=C(CO)OO 196, N-H in N=CF 421
ΔH = 730 - 617 = 113 kJ/mol

CCC#CCN + F (hydrogen fluoride) → NCF + C#CCC (ethylacetylene)
Broken: C-C in CCC#CCN 486, F-H in F (hydrogen fluoride) 570
Formed: C-F in NCF 475, C-H in C#CCC (ethylacetylene) 557
ΔH = 1056 - 1032 = 24 kJ/mol

CCC(=O)c1nnon1 + F (hydrogen fluoride) → CCC(=O)F + c1nnon1
Broken: C-C in CCC(=O)c1nnon1 436, F-H in F (hydrogen fluoride) 570
Formed: C-F in CCC(=O)F 510, C-H in c1nnon1 515
ΔH = 1006 - 1025 = -19 kJ/mol

C#CCOC(=O)C=C + Cl (hydrogen chloride) → C#CCCl (chloromethylacetylene) + C=CC(=O)O (acrylic acid)
Broken: C-O in C#CCOC(=O)C=C 314, Cl-H in Cl (hydrogen chloride) 431
Formed: C-Cl in C#CCCl (chloromethylacetylene) 291, O-H in C=CC(=O)O (acrylic acid) 460
ΔH = 745 - 751 = -6 kJ/mol